Bonds broken and formed (calculated, isolated molecules, 298.15 K, bond dissociation enthalpies in kJ/mol, from a machine-learned potential, ±2 kJ/mol)

[N-]=[N+]=NCCCCCO + F -> OCF + CCCCN=[N+]=[N-]; broken C-C in [N-]=[N+]=NCCCCCO 361.9, F-H in F 570.3; formed C-F in OCF 487.8, C-H in CCCCN=[N+]=[N-] 424.7; ΔH 932.2 - 912.5 = 19.7 kJ/mol

O=C(O)CC1CCC1 + O -> O=C(O)O + CC1CCC1; broken C-C in O=C(O)CC1CCC1 386.2, O-H in O 496.4; formed C-O in O=C(O)O 465.2, C-H in CC1CCC1 420.4; ΔH 882.6 - 885.6 = -3.0 kJ/mol